**Computed reaction energies (isolated molecules, 298.15 K, machine-learned potential, ±4 kJ/mol)**

reaction: type, heat of reaction (kJ/mol)
COCNc1cccc([N+](=O)[O-])c1 + O[N+](=O)[O-] = COCNc1ccc([N+](=O)[O-])c([N+](=O)[O-])c1 + O: nitration of the aromatic ring with nitric acid, -87.0